Electron affinities of radicals, computed (isolated molecules, 298.15 K, ±0.5 kcal/mol)

radical	anion	electron affinity (kcal/mol)
[CH2]S(=O)(=O)N1CCOC(C(=O)OC)C1	[CH2-]S(=O)(=O)N1CCOC(C(=O)OC)C1	56.9
CO[CH]C(=O)C=CCc1ccccc1	CO[CH-]C(=O)C=CCc1ccccc1	42.0
[C]#CCOC(=O)O	[C-]#CCOC(=O)O	79.6
C#CCOC([O])=O	C#CCOC(=O)[O-]	89.8